## Geometry, computed (isolated molecules, Å, at the energy minimum)

44
C14H20F3N2O2PS2
H 1.0007 1.5964 0.5897
H -0.9685 2.6257 1.4243
C -3.9193 1.9330 -1.4954
C 2.4078 2.6102 -0.6985
C -2.1410 0.8604 -0.3745
C 3.3662 -1.1973 0.3421
H -1.2480 -1.1667 -2.9106
F -0.0382 -4.8906 -0.5309
S 0.2690 -1.3458 1.5944
H 2.6074 -1.5129 3.1131
F -1.4902 -3.8392 0.6427
C 1.1006 -2.7610 0.8427
O 0.6046 -3.9941 1.4024
H 2.4017 3.3736 -1.4738
N -0.5785 -1.2533 -0.9593
C 3.0858 -2.4557 2.8462
H -4.2902 2.8919 -1.8515
H 0.8835 -2.7086 -0.2252
H -3.5467 2.1359 0.6796
H -0.9244 4.4135 1.4522
C -3.0660 1.1876 -2.5451
H 2.6403 -3.2670 3.4201
H 4.4413 -1.0492 0.4410
H -2.4922 1.8943 -3.1472
C -0.3887 -4.5898 0.7234
P 2.9482 -2.8329 1.0571
H -4.7754 1.3166 -1.2189
S -2.0170 3.5951 -0.5068
N -1.4422 0.3273 0.6147
C -0.7759 3.5291 0.8402
C 1.0110 2.3733 -0.1818
O 0.5377 3.5910 0.3747
C -0.6843 -0.7202 0.2479
H 2.8114 1.6893 -1.1179
C -2.1445 0.3728 -1.6841
C -3.0081 2.0764 -0.2624
H -3.6702 0.5835 -3.2191
C -1.3278 -0.7072 -1.9333
F -0.6948 -5.7111 1.3509
H 2.8426 -0.3793 0.8375
H 4.1427 -2.4010 3.1052
H 3.0614 2.9402 0.1067
H 0.3451 2.0568 -0.9918
H 3.1233 -1.1908 -0.7206
SMILES: CCOCS[C@H]1CCc2cnc(S[C@H](OC(F)(F)F)P(C)C)nc21

31
C11H17NO2
C 1.3829 -1.6544 1.3143
H -2.5310 3.1109 0.2919
H -0.7958 3.3683 0.3194
O 1.8812 -2.7164 0.9849
H -1.6833 3.2755 1.8568
H -2.7745 -0.0784 -2.6254
H 1.1581 0.4629 0.9698
N 0.7135 -1.4785 2.4793
H 3.3803 -1.0984 -0.4537
C -2.4044 -1.0936 -2.5903
C 2.9091 -0.2334 -0.0024
H 0.1097 -0.6801 2.5887
C -0.9205 -0.7046 -0.5593
C -1.6205 2.8853 0.8463
O -1.0800 0.8345 1.9104
H 3.1255 1.7737 0.6057
H -1.0957 -1.2421 0.3777
C -1.3702 1.4017 0.8765
H 0.8020 0.1335 -1.5504
H 0.5393 -2.3006 3.0301
H -2.6353 0.6025 -0.5533
C 3.5803 0.9075 0.1419
C 0.5982 -0.6493 -0.8157
H -1.2052 -2.5448 -1.7042
C -1.5441 -1.5149 -1.6642
H 0.9200 -1.5920 -1.2628
H -1.2141 1.3323 -1.2488
C -1.5478 0.6789 -0.4383
H -2.7632 -1.7689 -3.3530
H 4.6028 1.0031 -0.1927
C 1.4830 -0.4202 0.4207
SMILES: C=C[C@H](CC(C)=O)C[C@H](C=C)C(N)=O